# Tautomers (calculated, isolated molecules, 298.15 K, ±0.5 kcal/mol)

| tautomer A | tautomer B | ΔH (A to B) (kcal/mol) | ΔG (A to B) (kcal/mol) |
| --- | --- | --- | --- |
| CC(O)=CC=NCC1CC1 | CC(=O)CC=NCC1CC1 | 3.4 | 2.2 |
| C=C(O)C=CNCC1CC1 | CC(=O)CC=NCC1CC1 | -10.9 | -11.5 |
| C=C(O)CC=NCC1CC1 | CC(=O)CC=NCC1CC1 | -9.6 | -10.6 |
| CC(=O)C=CNCC1CC1 | CC(=O)CC=NCC1CC1 | 7.6 | 7.5 |
| N=C(O)N1CCOC(c2ccccc2)C1 | NC(=O)N1CCOC(c2ccccc2)C1 | -14.8 | -14.9 |
| O=NC=C1C=NNN1 | ON=Cc1cnn[nH]1 | -39.0 | -38.8 |
| ON=Cc1c[nH]nn1 | ON=Cc1cnn[nH]1 | 0.0 | 0.0 |
| O=NCc1cnn[nH]1 | ON=Cc1cnn[nH]1 | -20.4 | -19.4 |
| ON=C=C1C=NNN1 | ON=Cc1cnn[nH]1 | -54.6 | -53.3 |
| C=C(O)ON1CCC(N)C1 | CC(=O)ON1CCC(N)C1 | -22.1 | -23.1 |
| CC(C)=CC(=O)C1CCC1 | C=C(C)CC(=O)C1CCC1 | 2.6 | 3.3 |
| CC(C)=CC(O)=C1CCC1 | C=C(C)CC(=O)C1CCC1 | -8.9 | -8.3 |
| C=C(C)CC(O)=C1CCC1 | C=C(C)CC(=O)C1CCC1 | -11.0 | -10.7 |
| C=C(C)C=C(O)C1CCC1 | C=C(C)CC(=O)C1CCC1 | -7.1 | -7.6 |
| CC(O)=NC1COC(=O)C1 | CC(=O)NC1COC(=O)C1 | -12.2 | -12.6 |
| CC(=O)NC1C=C(O)OC1 | CC(=O)NC1COC(=O)C1 | -21.2 | -21.0 |
| C=C(O)NC1C=C(O)OC1 | CC(=O)NC1COC(=O)C1 | -46.1 | -46.8 |
| CC(O)=NC1C=C(O)OC1 | CC(=O)NC1COC(=O)C1 | -35.9 | -35.9 |